## Heats of reaction (calculated, gas phase, 298.15 K, ±0.9 kcal/mol)

reaction	heat of reaction (kcal/mol)
CC(=O)OCOC(=O)c1cccc(O)c1 + O → CC(=O)OCO + O=C(O)c1cccc(O)c1	-1.4
CC(=O)OCOC(=O)c1cccc(OC(C)=O)c1 + O[N+](=O)[O-] → CC(=O)OCOC(=O)c1cc(OC(C)=O)ccc1[N+](=O)[O-] + O	-23.6
CC(=O)OCOC(=O)c1cccc(S)c1 + ClCl → O=C(CCl)OCOC(=O)c1cccc(S)c1 + Cl	-22.6
CC(=O)OCOC(=O)c1ccccc1 + ClCl → CC(=O)OCOC(=O)c1cccc(Cl)c1 + Cl	-28.7
CC(=O)Oc1cccc(C(=O)OCC(=O)O)c1 → COC(=O)c1cccc(OC(C)=O)c1 + O=C=O	-8.1
CC(=O)Oc1cccc(C(=O)OCC(C)(C)C)c1 + O → CC(=O)O + CC(C)(C)COC(=O)c1cccc(O)c1	-2.5